Reaction enthalpies from bond strengths (calculated, gas phase, 298.15 K, bond dissociation enthalpies in kJ/mol, ±2 kJ/mol)

C=COCCc1ccccc1 + chlorine, ClCl -> C=COC(Cl)Cc1ccccc1 + hydrogen chloride, Cl: ΔH -133.1 kJ/mol
  broken: C-H in C=COCCc1ccccc1 408.1, Cl-Cl in chlorine, ClCl 242.0
  formed: C-Cl in C=COC(Cl)Cc1ccccc1 352.1, H-Cl in hydrogen chloride, Cl 431.1